## Isomers (calculated, isolated molecules, 298.15 K, machine-learned potential, ±0.3 kcal/mol)

### C11H8F3N

isomer	ΔH relative to the lowest isomer listed (kcal/mol)
N#Cc1ccc(C/C=C/C(F)(F)F)cc1	0.0
N#Cc1ccc(C/C=C\C(F)(F)F)cc1	2.1

### C13H18ClNO

isomer	ΔH relative to the lowest isomer listed (kcal/mol)
CO/C(Cc1ccc(Cl)cc1)=N/CC(C)C	0.0
CO/C(Cc1ccc(Cl)cc1)=N\CC(C)C	4.6